Relaxed molecules: calculated positions (Å); atoms in the order of the SMILES, hydrogens last

CC(C)COC(=N)Cc1ccc(C(F)(F)F)cc1

{"atoms": ["C", "C", "C", "C", "O", "C", "N", "C", "C", "C", "C", "C", "C", "F", "F", "F", "C", "C", "H", "H", "H", "H", "H", "H", "H", "H", "H", "H", "H", "H", "H", "H", "H", "H"],
 "positions": [[-1.549, -0.307, -5.124], [-1.978, -0.136, -3.673], [-2.982, -1.207, -3.269], [-0.75, -0.17, -2.789], [-1.159, 0.11, -1.445], [-0.183, 0.096, -0.521], [1.022, -0.15, -0.829], [-0.771, 0.409, 0.837], [0.245, 0.417, 1.939], [0.537, -0.752, 2.642], [1.501, -0.759, 3.641], [2.187, 0.413, 3.942], [3.254, 0.391, 4.995], [2.929, -0.411, 6.015], [4.42, -0.059, 4.508], [3.487, 1.606, 5.501], [1.914, 1.585, 3.247], [0.945, 1.581, 2.251], [-2.411, -0.256, -5.789], [-1.071, -1.277, -5.271], [-0.842, 0.466, -5.426], [-2.443, 0.847, -3.556], [-3.865, -1.17, -3.905], [-2.536, -2.198, -3.372], [-3.298, -1.083, -2.234], [-0.011, 0.571, -3.095], [-0.269, -1.15, -2.819], [1.606, -0.114, 0.001], [-1.551, -0.328, 1.034], [-1.27, 1.376, 0.764], [0.001, -1.663, 2.409], [1.716, -1.665, 4.188], [2.444, 2.493, 3.489], [0.728, 2.494, 1.712]]}

Double bond: C6=N7
Aromatic bonds: C9:C10, C9:C18, C10:C11, C11:C12, C12:C17, C17:C18

CC[C@H]1CC[C@H](CCl)C1=O

{"atoms": ["C", "C", "C", "C", "C", "C", "C", "Cl", "C", "O", "H", "H", "H", "H", "H", "H", "H", "H", "H", "H", "H", "H", "H"],
 "positions": [[0.515, -0.509, -3.089], [0.766, 0.432, -1.919], [-0.09, 0.103, -0.709], [0.148, -1.253, -0.038], [-0.407, -1.07, 1.381], [0.04, 0.339, 1.763], [-0.753, 1.082, 2.812], [-2.479, 1.223, 2.355], [0.089, 1.091, 0.432], [0.266, 2.279, 0.325], [-0.531, -0.477, -3.396], [0.755, -1.539, -2.828], [1.125, -0.235, -3.948], [1.819, 0.386, -1.625], [0.571, 1.464, -2.209], [-1.151, 0.173, -0.981], [-0.323, -2.078, -0.567], [1.222, -1.453, 0.002], [-0.054, -1.829, 2.077], [-1.497, -1.111, 1.358], [1.078, 0.306, 2.116], [-0.382, 2.097, 2.913], [-0.728, 0.578, 3.774]]}

Double bond: C9=O10

CC(=O)/C=N/OC(=O)Cc1ccc(Cl)cc1

{"atoms": ["C", "C", "O", "C", "N", "O", "C", "O", "C", "C", "C", "C", "C", "Cl", "C", "C", "H", "H", "H", "H", "H", "H", "H", "H", "H", "H"],
 "positions": [[0.493, -3.805, -2.849], [1.012, -2.505, -3.386], [1.794, -2.423, -4.309], [0.544, -1.24, -2.75], [-0.297, -1.321, -1.794], [-0.603, -0.035, -1.33], [-1.553, -0.05, -0.331], [-2.116, -1.025, 0.058], [-1.713, 1.35, 0.204], [-0.704, 1.594, 1.3], [-0.82, 0.922, 2.517], [0.11, 1.12, 3.53], [1.165, 1.998, 3.317], [2.326, 2.252, 4.575], [1.303, 2.675, 2.115], [0.365, 2.465, 1.109], [0.9, -4.62, -3.44], [0.781, -3.914, -1.804], [-0.595, -3.816, -2.877], [0.935, -0.3, -3.127], [-2.727, 1.428, 0.591], [-1.577, 2.07, -0.6], [-1.641, 0.233, 2.672], [0.022, 0.603, 4.473], [2.131, 3.353, 1.969], [0.469, 2.988, 0.168]]}

Double bonds: C2=O3, C4=N5, C7=O8
Aromatic bonds: C10:C11, C10:C16, C11:C12, C12:C13, C13:C15, C15:C16